# Enthalpies of isomers, calculated (gas phase, 298.15 K)

## C7H16ClNO (±0.5 kcal/mol)

| isomer | relative enthalpy (kcal/mol) |
| --- | --- |
| CC(C)(C)C[C@](N)(O)CCl | 0.0 |
| CN(C)[C@H](Cl)CCCCO | 17.0 |

## C8H10N2 (±0.5 kcal/mol)

| isomer | relative enthalpy (kcal/mol) |
| --- | --- |
| C=Cc1ncccc1CN | 4.4 |
| C=Cc1cc(CN)ccn1 | 2.6 |
| Nc1cc(C2CC2)ccn1 | 0.0 |
| Nc1ccc(C2CC2)nc1 | 6.4 |
| C=Cc1ccnc(CN)c1 | 2.5 |
| C=Cc1cnc(CC)cn1 | 2.7 |
| Cc1cnc(C2CC2)cn1 | 8.2 |
| Nc1ccnc(C2CC2)c1 | 0.9 |

## C8H11NO (±0.2 kcal/mol)

| isomer | relative enthalpy (kcal/mol) |
| --- | --- |
| C=C/C=C(\C(N)=O)C1CC1 | 0.8 |
| C=C/C=C(/C(N)=O)C1CC1 | 0.0 |

## C17H29NOS (±0.3 kcal/mol)

| isomer | relative enthalpy (kcal/mol) |
| --- | --- |
| CCO[C@H](c1nccs1)[C@H]1CCCC[C@]1(C)C(C)(C)C | 0.9 |
| CCO[C@H](c1nccs1)[C@H]1CCCC[C@@]1(C)C(C)(C)C | 4.2 |
| CCO[C@H](c1nccs1)[C@@H]1CCCC[C@@]1(C)C(C)(C)C | 0.0 |
| CCO[C@H](c1nccs1)[C@@H]1CCCC[C@]1(C)C(C)(C)C | 5.5 |

## C10H8F3NO (±0.2 kcal/mol)

| isomer | relative enthalpy (kcal/mol) |
| --- | --- |
| NC(=O)c1cccc(/C=C\C(F)(F)F)c1 | 3.3 |
| NC(=O)c1cccc(/C=C/C(F)(F)F)c1 | 0.0 |

## C5H7FO2 (±0.18 kcal/mol)

| isomer | relative enthalpy (kcal/mol) |
| --- | --- |
| O=C(/C=C\CF)CO | 0.8 |
| O=C(/C=C/CF)CO | 0.0 |

## C13H11F3N2O3 (±0.3 kcal/mol)

| isomer | relative enthalpy (kcal/mol) |
| --- | --- |
| C=Cc1ccc(/C=N\O/C(C)=N/O)c(C(F)(F)F)c1C=O | 3.0 |
| C=Cc1ccc(/C=N/O/C(C)=N\O)c(C(F)(F)F)c1C=O | 0.0 |
| C=Cc1ccc(/C=N\O/C(C)=N\O)c(C(F)(F)F)c1C=O | 1.6 |
| C=Cc1ccc(/C=N/O/C(C)=N/O)c(C(F)(F)F)c1C=O | 1.3 |

## C11H11ClO (±0.2 kcal/mol)

| isomer | relative enthalpy (kcal/mol) |
| --- | --- |
| C=COC/C=C/c1ccc(Cl)cc1 | 0.0 |
| C=COC/C=C\c1ccc(Cl)cc1 | 1.5 |